## Electron affinities of radicals, calculated (isolated molecules, 298.15 K, ±0.5 kcal/mol)

| radical | anion | electron affinity (kcal/mol) |
| --- | --- | --- |
| [O]C(=O)N1CC(Br)CC1=O | O=C([O-])N1CC(Br)CC1=O | 93.3 |
| [O]C(=O)N1CC(C(F)(F)F)CC1=O | O=C([O-])N1CC(C(F)(F)F)CC1=O | 94.2 |
| O=C(O)N1CC(C(F)(F)F)[CH]C1=O | O=C(O)N1CC(C(F)(F)F)[CH-]C1=O | 71.1 |
| [O]C(=O)N1CC(C2CC2)CC1=O | O=C([O-])N1CC(C2CC2)CC1=O | 86.3 |
| O=C(O)N1CC(C2CC2)[CH]C1=O | O=C(O)N1CC(C2CC2)[CH-]C1=O | 60.2 |
| [O]C(=O)N1CC(CO)CC1=O | O=C([O-])N1CC(CO)CC1=O | 87.4 |
| [O]CC1CC(=O)N(C(=O)O)C1 | O=C(O)N1CC(C[O-])CC1=O | 64.6 |
| O=C(O)N1CC(CO)[CH]C1=O | O=C(O)N1CC(CO)[CH-]C1=O | 65.2 |
| [O]C(=O)N1CC(Cc2ccccc2)CC1=O | O=C([O-])N1CC(Cc2ccccc2)CC1=O | 88.6 |
| O=C(O)N1CC(Cc2ccccc2)[CH]C1=O | O=C(O)N1CC(Cc2ccccc2)[CH-]C1=O | 61.8 |
| [O]C(=O)N1CC(Cl)CC1=O | O=C([O-])N1CC(Cl)CC1=O | 92.9 |